Geometry of CCC(=O)Nc1cccc(-c2ccccc2)c1, C15H15NO, calculated (gas phase, Å, at the energy minimum)

Rotational constants (GHz): 0.831, 0.242, 0.192

32
CCC(=O)Nc1cccc(-c2ccccc2)c1 C15H15NO
C -0.64 -1.99 2.02
C 0.02 -3.52 3.91
H -3.18 -0.03 -2.84
H -2.16 -2.55 0.81
H 2.88 3.78 0.45
H 2.74 3.38 -3.81
H -3.20 -1.63 -0.97
C -1.32 0.88 -2.26
N -1.41 -1.89 0.89
C -2.36 -0.03 -2.13
H -1.94 -2.71 3.52
C -0.29 -0.03 -0.27
H 1.03 2.17 0.66
C -2.38 -0.93 -1.07
C 2.93 3.69 -1.70
C 1.41 2.42 -0.32
C 0.83 1.85 -1.46
H -1.33 1.60 -3.06
H 0.38 -2.67 4.47
H 0.86 -3.94 3.36
C 2.45 3.34 -0.44
H -1.45 -3.94 2.38
H -0.35 -4.28 4.60
C 2.37 3.12 -2.83
C 1.33 2.21 -2.71
H 3.74 4.41 -1.79
C -1.34 -0.93 -0.14
C -0.28 0.88 -1.33
H 0.91 1.76 -3.60
O 0.30 -1.26 2.27
C -1.09 -3.10 2.96
H 0.52 -0.05 0.44